# Molecules in contact, computed (gas phase, best geometry found, against the relaxed molecules far apart, ±0.4 kJ/mol)

pair: binding energy (kJ/mol)
N#C/C=C/C[SiH3] with c1ccoc1: 19
C[P@@H]NC(C)=O with O=c1cccc[nH]1: 54
C=C(C)Br with C#N: 14
CCC=N with CN: 18